Hydrolysis of the C(=O)-N bond with O by substituent (computed, isolated molecules, 298.15 K, ±0.6 kcal/mol):

substituent: molecule; product; reaction enthalpy (kcal/mol)
- fluoro: O=C(NCF)OCF; NCF + O=C(O)OCF; 4.8
- trifluoromethyl: O=C(NCC(F)(F)F)OCF; NCC(F)(F)F + O=C(O)OCF; 6.6
- nitro: O=C(NC[N+](=O)[O-])OCF; NC[N+](=O)[O-] + O=C(O)OCF; 6.9
- ethynyl: C#CCNC(=O)OCF; C#CCN + O=C(O)OCF; 7.7
- carboxy: O=C(O)CNC(=O)OCF; NCC(=O)O + O=C(O)OCF; 8.6
- methoxycarbonyl: COC(=O)CNC(=O)OCF; COC(=O)CN + O=C(O)OCF; 9.0
- hydroxy: O=C(NCO)OCF; NCO + O=C(O)OCF; 9.2
- vinyl: C=CCNC(=O)OCF; C=CCN + O=C(O)OCF; 9.6
- dimethylamino: CN(C)CNC(=O)OCF; CN(C)CN + O=C(O)OCF; 10.0
- H: CNC(=O)OCF; CN + O=C(O)OCF; 10.1
- methyl: CCNC(=O)OCF; CCN + O=C(O)OCF; 10.4
- ethyl: CCCNC(=O)OCF; CCCN + O=C(O)OCF; 10.6